**Conformers (computed, gas phase, atoms numbered as in the SMILES, hydrogens last, machine-learned potential, ±0.1 kcal/mol)**

C=C/C=C\C=C\CCl

| conformer | shape | relative energy (kcal/mol) |
| --- | --- | --- |
| 1 | C1-C2-C3-C4 180°; C3-C4-C5-C6 179°; C5-C6-C7-Cl8 -118° | 0.00 |
| 2 | C1-C2-C3-C4 180°; C3-C4-C5-C6 -180°; C5-C6-C7-Cl8 0° | 0.63 |
| 3 | C1-C2-C3-C4 -174°; C3-C4-C5-C6 43°; C5-C6-C7-Cl8 116° | 2.90 |
| 4 | C1-C2-C3-C4 -174°; C3-C4-C5-C6 41°; C5-C6-C7-Cl8 -116° | 3.18 |

C=C/C=C/C=C/CN

| conformer | shape | relative energy (kcal/mol) |
| --- | --- | --- |
| 1 | C1-C2-C3-C4 180°; C3-C4-C5-C6 180°; C5-C6-C7-N8 -123°; C6-C7-N8-H18 65° | 0.00 |
| 2 | C1-C2-C3-C4 180°; C3-C4-C5-C6 -180°; C5-C6-C7-N8 116°; C6-C7-N8-H18 63° | 0.06 |
| 3 | C1-C2-C3-C4 -180°; C3-C4-C5-C6 -180°; C5-C6-C7-N8 -6°; C6-C7-N8-H18 175° | 0.30 |
| 4 | C1-C2-C3-C4 180°; C3-C4-C5-C6 180°; C5-C6-C7-N8 122°; C6-C7-N8-H18 60° | 1.63 |
| 5 | C1-C2-C3-C4 29°; C3-C4-C5-C6 -179°; C5-C6-C7-N8 126°; C6-C7-N8-H18 176° | 3.13 |

C=C/C=C\C=C/CN

| conformer | shape | relative energy (kcal/mol) |
| --- | --- | --- |
| 1 | C1-C2-C3-C4 179°; C3-C4-C5-C6 179°; C5-C6-C7-N8 112°; C6-C7-N8-H18 62° | 0.00 |
| 2 | C1-C2-C3-C4 -180°; C3-C4-C5-C6 180°; C5-C6-C7-N8 124°; C6-C7-N8-H18 -65° | 0.00 |
| 3 | C1-C2-C3-C4 -180°; C3-C4-C5-C6 -178°; C5-C6-C7-N8 -69°; C6-C7-N8-H18 -169° | 1.23 |
| 4 | C1-C2-C3-C4 180°; C3-C4-C5-C6 178°; C5-C6-C7-N8 126°; C6-C7-N8-H18 57° | 1.39 |
| 5 | C1-C2-C3-C4 -176°; C3-C4-C5-C6 51°; C5-C6-C7-N8 134°; C6-C7-N8-H18 175° | 1.86 |